## Computed reaction energies (gas phase, 298.15 K, from a machine-learned potential, ±0.6 kcal/mol)

{"reaction": "COc1cc(C(C)=O)no1 + [H][H] (hydrogen) ⇌ COc1cc(C(C)O)no1", "type": "hydrogenation of the C=O bond", "delta_h_kcal_per_mol": -13.6}